Effects of one substituent (calculated, isolated molecules, 298.15 K, from a machine-learned potential, ±2 kJ/mol)

**Bond dissociation enthalpy**

| substituent | molecule | product | bond dissociation enthalpy (kJ/mol) |
| --- | --- | --- | --- |
| bromo | CC(=O)Nc1cccc(C(=O)OCBr)c1 | CC(=O)Nc1[c]c(C(=O)OCBr)ccc1 + [H] | 477.0 |
| methoxycarbonyl | COC(=O)COC(=O)c1cccc(NC(C)=O)c1 | COC(=O)COC(=O)c1[c]c(NC(C)=O)ccc1 + [H] | 478.5 |
| hydroxy | CC(=O)Nc1cccc(C(=O)OCO)c1 | CC(=O)Nc1[c]c(C(=O)OCO)ccc1 + [H] | 478.6 |
| nitro | CC(=O)Nc1cccc(C(=O)OC[N+](=O)[O-])c1 | CC(=O)Nc1[c]c(C(=O)OC[N+](=O)[O-])ccc1 + [H] | 478.8 |
| trifluoromethyl | CC(=O)Nc1cccc(C(=O)OCC(F)(F)F)c1 | CC(=O)Nc1[c]c(C(=O)OCC(F)(F)F)ccc1 + [H] | 479.9 |

| substituent | molecule | product | bond dissociation enthalpy (kJ/mol) |
| --- | --- | --- | --- |
| amino | CC(=O)NNC(=O)NN | CC(=O)NN[C]=O + [NH]N | 339.3 |
| cyano | CC(=O)NNC(=O)NC#N | CC(=O)NN[C]=O + N#C[NH] | 353.8 |
| trifluoromethyl | CC(=O)NNC(=O)NC(F)(F)F | CC(=O)NN[C]=O + [NH]C(F)(F)F | 405.2 |
| cyclobutyl | CC(=O)NNC(=O)NC1CCC1 | CC(=O)NN[C]=O + [NH]C1CCC1 | 406.3 |
| trimethylsilyl | CC(=O)NNC(=O)N[Si](C)(C)C | CC(=O)NN[C]=O + C[Si](C)(C)[NH] | 452.4 |

**Proton affinity**

| substituent | molecule | product | proton affinity (kJ/mol) |
| --- | --- | --- | --- |
| nitro | O=[N+]([O-])c1coc([N+](=O)[O-])n1 | O=[N+]([O-])c1coc([N+](=O)[O-])[nH+]1 | 752.6 |
| fluoro | O=[N+]([O-])c1nc(F)co1 | O=[N+]([O-])c1[nH+]c(F)co1 | 769.8 |
| carbamoyl | NC(=O)c1coc([N+](=O)[O-])n1 | NC(=O)c1coc([N+](=O)[O-])[nH+]1 | 803.4 |
| acetyl | CC(=O)c1coc([N+](=O)[O-])n1 | CC(=O)c1coc([N+](=O)[O-])[nH+]1 | 811.5 |
| vinyl | C=Cc1coc([N+](=O)[O-])n1 | C=Cc1coc([N+](=O)[O-])[nH+]1 | 825.3 |